**Computed isomers (gas phase, 298.15 K)**

C8H13FO (±0.2 kcal/mol):

isomer: relative enthalpy (kcal/mol)
- COC[C@H]1CCC=C[C@@H]1F: 0.0
- COC[C@H]1CCC=C[C@H]1F: 0.4

C11H16N2 (±0.2 kcal/mol):

- C/N=C(\CC(C)C)c1ccncc1: 0.0
- C/N=C(/CC(C)C)c1ccncc1: 0.7

C8H9NO2 (±0.5 kcal/mol):

- CCc1cncc(C(=O)O)c1: 0.0
- COC(=O)c1cncc(C)c1: 9.7
- CC(=O)Oc1cncc(C)c1: 10.5
- CC(=O)c1cncc(CO)c1: 21.3
- COc1cncc(C(C)=O)c1: 26.9

C6H10O (±0.17 kcal/mol):

- C=C[C@H]1O[C@@H]1CC: 0.0
- C=C[C@H]1O[C@H]1CC: 0.6